Calculated conformers (isolated molecules, atoms numbered as in the SMILES, hydrogens last, ±0.004 eV)

NC/C=C/C=C\CCl

{"conformer": "1", "shape": "H9-N1-C2-C3 -172°; N1-C2-C3-C4 7°; C3-C4-C5-C6 -178°; C5-C6-C7-Cl8 -113°", "relative_energy_ev": 0.000}
{"conformer": "2", "shape": "H9-N1-C2-C3 -176°; N1-C2-C3-C4 -124°; C3-C4-C5-C6 179°; C5-C6-C7-Cl8 115°", "relative_energy_ev": 0.005}
{"conformer": "3", "shape": "H9-N1-C2-C3 -67°; N1-C2-C3-C4 125°; C3-C4-C5-C6 179°; C5-C6-C7-Cl8 112°", "relative_energy_ev": 0.006}
{"conformer": "4", "shape": "H9-N1-C2-C3 59°; N1-C2-C3-C4 0°; C3-C4-C5-C6 178°; C5-C6-C7-Cl8 116°", "relative_energy_ev": 0.007}
{"conformer": "5", "shape": "H9-N1-C2-C3 -59°; N1-C2-C3-C4 -122°; C3-C4-C5-C6 -179°; C5-C6-C7-Cl8 -116°", "relative_energy_ev": 0.073}

NC/C=C\C=C\CCl

{"conformer": "1", "shape": "H9-N1-C2-C3 176°; N1-C2-C3-C4 124°; C3-C4-C5-C6 179°; C5-C6-C7-Cl8 -117°", "relative_energy_ev": 0.000}
{"conformer": "2", "shape": "H9-N1-C2-C3 -176°; N1-C2-C3-C4 -125°; C3-C4-C5-C6 180°; C5-C6-C7-Cl8 -118°", "relative_energy_ev": 0.002}
{"conformer": "3", "shape": "H9-N1-C2-C3 -58°; N1-C2-C3-C4 -123°; C3-C4-C5-C6 -180°; C5-C6-C7-Cl8 -117°", "relative_energy_ev": 0.057}
{"conformer": "4", "shape": "H9-N1-C2-C3 177°; N1-C2-C3-C4 22°; C3-C4-C5-C6 -179°; C5-C6-C7-Cl8 -116°", "relative_energy_ev": 0.060}
{"conformer": "5", "shape": "H9-N1-C2-C3 68°; N1-C2-C3-C4 -141°; C3-C4-C5-C6 -40°; C5-C6-C7-Cl8 -115°", "relative_energy_ev": 0.099}

NC/C=C\C=C/CN

{"conformer": "1", "shape": "H9-N1-C2-C3 -65°; N1-C2-C3-C4 124°; C3-C4-C5-C6 179°; C5-C6-C7-N8 125°; C6-C7-N8-H19 177°", "relative_energy_ev": 0.000}
{"conformer": "2", "shape": "H9-N1-C2-C3 54°; N1-C2-C3-C4 -114°; C3-C4-C5-C6 -180°; C5-C6-C7-N8 -115°; C6-C7-N8-H19 -62°", "relative_energy_ev": 0.001}
{"conformer": "3", "shape": "H9-N1-C2-C3 -61°; N1-C2-C3-C4 -112°; C3-C4-C5-C6 -178°; C5-C6-C7-N8 -124°; C6-C7-N8-H19 -176°", "relative_energy_ev": 0.002}
{"conformer": "4", "shape": "H9-N1-C2-C3 -173°; N1-C2-C3-C4 -122°; C3-C4-C5-C6 -178°; C5-C6-C7-N8 -111°; C6-C7-N8-H19 54°", "relative_energy_ev": 0.059}
{"conformer": "5", "shape": "H9-N1-C2-C3 -176°; N1-C2-C3-C4 -123°; C3-C4-C5-C6 -179°; C5-C6-C7-N8 -129°; C6-C7-N8-H19 -176°", "relative_energy_ev": 0.059}

NC/C=C/C=C/Cc1ccccc1

{"conformer": "1", "shape": "H14-N1-C2-C3 52°; N1-C2-C3-C4 -116°; C3-C4-C5-C6 -180°; C5-C6-C7-C8 0°; C6-C7-C8-C9 89°", "relative_energy_ev": 0.000}
{"conformer": "2", "shape": "H14-N1-C2-C3 59°; N1-C2-C3-C4 0°; C3-C4-C5-C6 180°; C5-C6-C7-C8 0°; C6-C7-C8-C9 -89°", "relative_energy_ev": 0.003}
{"conformer": "3", "shape": "H14-N1-C2-C3 176°; N1-C2-C3-C4 124°; C3-C4-C5-C6 -179°; C5-C6-C7-C8 120°; C6-C7-C8-C9 96°", "relative_energy_ev": 0.010}
{"conformer": "4", "shape": "H14-N1-C2-C3 52°; N1-C2-C3-C4 -117°; C3-C4-C5-C6 180°; C5-C6-C7-C8 -120°; C6-C7-C8-C9 75°", "relative_energy_ev": 0.010}